Electron affinities of radicals, computed (gas phase, 298.15 K, ±0.6 kcal/mol)

radical,anion,electron affinity (kcal/mol)
CC(=O)c1cccc(C(=O)CC[NH])c1,CC(=O)c1cccc(C(=O)CC[NH-])c1,38.6
CC(=O)c1cccc(C(=O)[CH]O)c1,CC(=O)c1cccc(C(=O)[CH-]O)c1,46.2
CC(C)(C)[CH]C(=O)c1cccc(C2CC2)c1,CC(C)(C)[CH-]C(=O)c1cccc(C2CC2)c1,48.8
CC(=O)c1cccc(C(=O)[CH]S)c1,CC(=O)c1cccc(C(=O)[CH-]S)c1,51.3
CC(=O)c1cccc(C(=O)[CH]F)c1,CC(=O)c1cccc(C(=O)[CH-]F)c1,51.6
[CH2]C(=O)c1cccc(C(=O)CCN)c1,[CH2-]C(=O)c1cccc(C(=O)CCN)c1,52.9
CC(C)(C)[CH]C(=O)c1cccc(Cl)c1,CC(C)(C)[CH-]C(=O)c1cccc(Cl)c1,53.2
CC(=O)c1cccc(C(=O)[CH]CN)c1,CC(=O)c1cccc(C(=O)[CH-]CN)c1,54.3
CC(C)(C)[CH]C(=O)c1cccc(C(N)=O)c1,CC(C)(C)[CH-]C(=O)c1cccc(C(N)=O)c1,55.0
CC(C)(C)[CH]C(=O)c1cccc(C(F)(F)F)c1,CC(C)(C)[CH-]C(=O)c1cccc(C(F)(F)F)c1,55.2
[CH2]C(=O)c1cccc(C(=O)Cc2ccccc2)c1,[CH2-]C(=O)c1cccc(C(=O)Cc2ccccc2)c1,55.3
CC(C)(C)[CH]C(=O)c1cccc(C=O)c1,CC(C)(C)[CH-]C(=O)c1cccc(C=O)c1,55.5
[CH2]C(=O)c1cccc(C(=O)CCO)c1,[CH2-]C(=O)c1cccc(C(=O)CCO)c1,56.3
[CH2]C(=O)c1cccc(C(=O)CO)c1,[CH2-]C(=O)c1cccc(C(=O)CO)c1,57.1
[CH2]C(=O)c1cccc(C(=O)CS)c1,[CH2-]C(=O)c1cccc(C(=O)CS)c1,57.4
[CH2]C(=O)c1cccc(C(=O)CF)c1,[CH2-]C(=O)c1cccc(C(=O)CF)c1,57.4
CC(=O)c1cccc(C(=O)[CH]c2ccccc2)c1,CC(=O)c1cccc(C(=O)[CH-]c2ccccc2)c1,57.8
CC(C)(C)[CH]C(=O)c1cccc(C#N)c1,CC(C)(C)[CH-]C(=O)c1cccc(C#N)c1,57.9
CC(=O)c1cccc(C(=O)[CH]CO)c1,CC(=O)c1cccc(C(=O)[CH-]CO)c1,60.8
CC(=O)c1cccc(C(=O)C[O])c1,CC(=O)c1cccc(C(=O)C[O-])c1,64.0
CC(=O)c1cccc(C(=O)CC[O])c1,CC(=O)c1cccc(C(=O)CC[O-])c1,64.9
CC(=O)c1cccc(C(=O)C[S])c1,CC(=O)c1cccc(C(=O)C[S-])c1,65.9
CC(C)(C)CC(=O)c1cccc(C([NH])=O)c1,CC(C)(C)CC(=O)c1cccc(C([NH-])=O)c1,76.6